Computed conformers (gas phase, atoms numbered as in the SMILES, hydrogens last, ±0.4 kJ/mol):

C=C[C@@H](C#CC)O/C=C/NC(C)=O

conformer: shape | relative energy (kJ/mol)
1: C1-C2-C3-C4 6°; C2-C3-O7-C8 165°; C3-O7-C8-C9 4°; C8-C9-N10-C11 -176°; C9-N10-C11-C12 179° | 0.0
2: C1-C2-C3-C4 117°; C2-C3-O7-C8 168°; C3-O7-C8-C9 2°; C8-C9-N10-C11 -179°; C9-N10-C11-C12 -178° | 1.5
3: C1-C2-C3-C4 4°; C2-C3-O7-C8 -65°; C3-O7-C8-C9 143°; C8-C9-N10-C11 178°; C9-N10-C11-C12 178° | 3.6
4: C1-C2-C3-C4 4°; C2-C3-O7-C8 -65°; C3-O7-C8-C9 145°; C8-C9-N10-C11 177°; C9-N10-C11-C12 178° | 3.6
5: C1-C2-C3-C4 115°; C2-C3-O7-C8 77°; C3-O7-C8-C9 -1°; C8-C9-N10-C11 178°; C9-N10-C11-C12 -179° | 4.8

CN(C)CNC(=O)CC1CC1

1: C1-N2-C4-N5 63°; N2-C4-N5-C6 97°; C4-N5-C6-O7 3°; N5-C6-C8-C9 -20°; C6-C8-C9-C10 83° | 0.0
2: C1-N2-C4-N5 -63°; N2-C4-N5-C6 98°; C4-N5-C6-O7 2°; N5-C6-C8-C9 23°; C6-C8-C9-C10 -86° | 0.2
3: C1-N2-C4-N5 -169°; N2-C4-N5-C6 -105°; C4-N5-C6-O7 -7°; N5-C6-C8-C9 14°; C6-C8-C9-C10 -82° | 2.7
4: C1-N2-C4-N5 -69°; N2-C4-N5-C6 105°; C4-N5-C6-O7 9°; N5-C6-C8-C9 109°; C6-C8-C9-C10 -155° | 4.5
5: C1-N2-C4-N5 -69°; N2-C4-N5-C6 107°; C4-N5-C6-O7 4°; N5-C6-C8-C9 -120°; C6-C8-C9-C10 85° | 6.5